Conformers, calculated (gas phase, atoms numbered as in the SMILES, hydrogens last, ±0.004 eV)

CC(=O)COc1ccccc1:

conformer: shape | relative energy (eV)
1: C1-C2-C4-O5 -25°; C2-C4-O5-C6 -74°; C4-O5-C6-C7 -179° | 0.000
2: C1-C2-C4-O5 -7°; C2-C4-O5-C6 180°; C4-O5-C6-C7 179° | 0.025
3: C1-C2-C4-O5 180°; C2-C4-O5-C6 -77°; C4-O5-C6-C7 -176° | 0.100

C/[N+]([O-])=C/C(F)F:

1: N2-C4-C5-F6 -149° | 0.000
2: N2-C4-C5-F6 -60° | 0.198

C[Si](C)(CC=O)c1cccc(NO)c1F:

1: C1-Si2-C4-C5 65°; Si2-C4-C5-O6 -90°; C1-Si2-C7-C8 3°; C10-C11-N12-O13 30°; C11-N12-O13-H29 -123° | 0.000
2: C1-Si2-C4-C5 -56°; Si2-C4-C5-O6 -88°; C1-Si2-C7-C8 2°; C10-C11-N12-O13 30°; C11-N12-O13-H29 -124° | 0.026
3: C1-Si2-C4-C5 -170°; Si2-C4-C5-O6 -103°; C1-Si2-C7-C8 -118°; C10-C11-N12-O13 31°; C11-N12-O13-H29 -123° | 0.027
4: C1-Si2-C4-C5 -176°; Si2-C4-C5-O6 91°; C1-Si2-C7-C8 -5°; C10-C11-N12-O13 30°; C11-N12-O13-H29 -124° | 0.030
5: C1-Si2-C4-C5 -56°; Si2-C4-C5-O6 -90°; C1-Si2-C7-C8 -119°; C10-C11-N12-O13 30°; C11-N12-O13-H29 -124° | 0.040

COCc1ccc(B(O)O)cc1:

1: C1-O2-C3-C4 -69°; O2-C3-C4-C5 132°; C6-C7-B8-O9 179°; C7-B8-O9-H20 -1°; C7-B8-O10-H21 -180° | 0.000
2: C1-O2-C3-C4 -68°; O2-C3-C4-C5 -47°; C6-C7-B8-O9 0°; C7-B8-O9-H20 -180°; C7-B8-O10-H21 -180° | 0.089
3: C1-O2-C3-C4 180°; O2-C3-C4-C5 -89°; C6-C7-B8-O9 0°; C7-B8-O9-H20 -180°; C7-B8-O10-H21 180° | 0.128
4: C1-O2-C3-C4 180°; O2-C3-C4-C5 -89°; C6-C7-B8-O9 152°; C7-B8-O9-H20 -5°; C7-B8-O10-H21 -5° | 0.146

C=CC[C@H]1[C@H]2[C@@H](OC)[C@@H]12:

1: C1-C2-C3-C4 -118°; C2-C3-C4-C5 -150°; C5-C6-O7-C8 148° | 0.000
2: C1-C2-C3-C4 116°; C2-C3-C4-C5 77°; C5-C6-O7-C8 150° | 0.000
3: C1-C2-C3-C4 -122°; C2-C3-C4-C5 74°; C5-C6-O7-C8 -73° | 0.007
4: C1-C2-C3-C4 -117°; C2-C3-C4-C5 81°; C5-C6-O7-C8 149° | 0.021

CCO[C@]1(/C=C(\CO)OCCO)O[C@H]([Si](C)(C)C)C[C@H](O)[C@@]1(F)Cl:

1: C1-C2-O3-C4 -154°; C2-O3-C4-C5 176°; O3-C4-C5-C6 -65°; C5-C6-C7-O8 -125°; C6-C7-O8-H33 -53°; O3 on C4 equatorial; C5 on C4 axial; Si15 on C14 equatorial; O21 on C20 equatorial; F23 on C22 axial; Cl24 on C22 equatorial | 0.000
2: C1-C2-O3-C4 -155°; C2-O3-C4-C5 175°; O3-C4-C5-C6 -56°; C5-C6-C7-O8 92°; C6-C7-O8-H33 -63°; O3 on C4 equatorial; C5 on C4 axial; Si15 on C14 equatorial; O21 on C20 equatorial; F23 on C22 axial; Cl24 on C22 equatorial; hydrogen bond O8-H···O3 2.18 Å | 0.025
3: C1-C2-O3-C4 -178°; C2-O3-C4-C5 65°; O3-C4-C5-C6 -93°; C5-C6-C7-O8 -119°; C6-C7-O8-H33 -68°; O3 on C4 equatorial; C5 on C4 axial; Si15 on C14 equatorial; O21 on C20 equatorial; F23 on C22 axial; Cl24 on C22 equatorial; hydrogen bond O8-H···O12 1.93 Å | 0.086
4: C1-C2-O3-C4 148°; C2-O3-C4-C5 157°; O3-C4-C5-C6 -58°; C5-C6-C7-O8 -121°; C6-C7-O8-H33 73°; O3 on C4 equatorial; C5 on C4 axial; Si15 on C14 equatorial; O21 on C20 equatorial; F23 on C22 axial; Cl24 on C22 equatorial | 0.129
5: C1-C2-O3-C4 -152°; C2-O3-C4-C5 173°; O3-C4-C5-C6 -55°; C5-C6-C7-O8 91°; C6-C7-O8-H33 -64°; O3 on C4 equatorial; C5 on C4 axial; Si15 on C14 equatorial; O21 on C20 equatorial; F23 on C22 axial; Cl24 on C22 equatorial; hydrogen bond O8-H···O3 2.20 Å | 0.134